Electron affinities of radicals, calculated (gas phase, 298.15 K, from a machine-learned potential, ±0.02 eV)

radical            anion               electron affinity (eV)
[CH2]C(=O)CCC(C)O  [CH2-]C(=O)CCC(C)O  2.401
CC(=O)[CH]CC(C)O   CC(=O)[CH-]CC(C)O   2.229